# Geometry (computed, isolated molecules, Å, at the energy minimum)

28
C9H17NO
H -0.2466 -1.7148 -4.2299
C 0.0870 -1.7180 -3.1913
O -0.1597 -1.9796 1.9009
C 1.1823 -0.6794 -2.9987
C -0.3657 2.6705 2.6573
H -0.0332 0.0370 3.3450
H -1.6198 0.4483 2.6690
H 0.1107 2.5971 3.6467
C -1.1244 -1.4715 -2.2865
H 0.4833 -2.7163 -2.9930
H -0.4254 -2.5910 -0.5090
H 1.5794 0.5906 0.9218
H 1.7154 2.3410 1.1008
H 1.9262 1.2872 2.5167
C 1.3638 1.4302 1.5819
C -0.5640 0.3056 2.4207
H -1.1927 0.3517 -0.1942
H 0.8037 0.3229 -3.2029
H 1.5562 -0.6882 -1.9753
H -1.5252 -0.4726 -2.4704
C -0.8694 -0.6466 0.0697
H -1.9077 -2.1897 -2.5412
N -0.0679 1.5265 1.8147
H -1.4420 2.7524 2.7983
C -0.4897 -0.8871 1.4822
H -0.0105 3.5792 2.1740
C -0.7866 -1.6214 -0.8410
H 2.0224 -0.8639 -3.6662

Structure: CCC/C=C/C(=O)CN(C)C

27
C9H15NO2
H -0.9605 -1.1652 0.3652
H 1.7983 0.4882 -1.7267
N -0.0076 -3.0116 0.5854
H 1.1537 3.1916 0.4186
H -0.3707 -5.4887 2.4822
C -0.5667 3.3893 -0.8486
C 0.9387 -1.1660 -0.6339
H -1.2892 3.2518 -0.0412
C -0.7185 -5.1386 1.5135
H -1.3131 5.3503 -1.3959
H 0.4148 -1.1547 1.4456
C 0.7474 2.7042 -0.4724
C 1.1355 0.2682 -0.8985
H -0.0998 1.0005 0.6296
H 1.4770 2.8363 -1.2734
C -0.3734 4.8724 -1.1252
O -1.3996 -3.0027 2.3520
H 0.3286 5.0250 -1.9449
H 0.0230 5.3836 -0.2479
H -0.9848 2.8962 -1.7281
H -1.7342 -5.5009 1.3738
C 0.0390 -1.5808 0.5125
H 0.5360 -3.5174 -0.0930
C 0.5638 1.2505 -0.1926
C -0.7479 -3.6316 1.5333
O 1.4898 -2.0074 -1.3211
H -0.0796 -5.5426 0.7319

Structure: CCC/C=C/C(=O)CNC(C)=O

21
C7H12OS
H -1.2664 -0.9901 -0.1300
C -0.6169 3.1864 -0.2713
O -0.6063 1.0021 -1.1846
C -0.1448 -0.1526 1.4819
H 0.2248 1.8711 1.8756
S 1.0141 3.9824 -0.2426
H 1.1643 -3.4751 -1.5129
C 0.6810 -1.8821 -0.1234
H 1.1166 -1.0932 -0.7373
H -0.4367 -2.7749 -1.7413
C -0.4550 1.6832 -0.1869
H -1.1421 3.5776 0.5991
H 1.4394 -2.1791 0.6045
H -1.1555 3.4439 -1.1778
H -0.1379 -3.8692 -0.3923
H 1.4758 3.3802 -1.3445
H 0.1450 -0.3971 2.4986
C -0.0858 1.1431 1.1373
H -0.9791 -2.0836 1.2300
C 0.2980 -3.0697 -0.9923
C -0.5325 -1.3033 0.6101

Structure: CCC/C=C\C(=O)CS

26
C8H14O3S
H 2.4786 2.4599 -0.0277
C -1.6709 0.8527 -0.6473
H -2.7210 -1.8032 -0.6530
O -0.5441 -1.4107 1.0961
C 2.1404 1.5410 -0.5134
C 0.7211 1.2879 -0.1327
H 0.5437 1.1020 0.9209
H -4.0083 -1.5705 0.5714
C -2.0704 0.6907 0.8095
O -2.5127 0.6541 -1.5058
O -2.3554 -1.0100 2.7457
H -0.1302 1.3509 -2.0629
C 2.6762 -0.9323 -0.7509
H 3.0033 0.2752 0.9990
C 3.0510 0.3848 -0.0865
C -0.2943 1.2098 -1.0015
H -1.4700 1.2774 1.5018
H 1.6796 -1.2536 -0.4499
H 2.6871 -0.8342 -1.8375
H -2.8767 -2.9467 0.7166
H 3.3785 -1.7185 -0.4786
H -3.1203 0.9510 0.9227
H 2.2111 1.6940 -1.5917
C -2.9946 -1.9155 0.3915
S -1.8822 -0.9865 1.3940
H 4.0806 0.6499 -0.3299

Structure: CCC/C=C/C(=O)CS(C)(=O)=O